## Conformers of CC(=O)CC[C@H](OC(C)=O)C(C)C (calculated, gas phase, atoms numbered as in the SMILES, hydrogens last, from a machine-learned potential, ±0.4 kJ/mol)

conformer: shape | energy above the lowest (kJ/mol)
1: C1-C2-C4-C5 161°; C2-C4-C5-C6 -66°; C4-C5-C6-O7 -69°; C5-C6-O7-C8 99°; C6-O7-C8-C9 176° | 0.0
2: C1-C2-C4-C5 180°; C2-C4-C5-C6 -175°; C4-C5-C6-O7 -59°; C5-C6-O7-C8 106°; C6-O7-C8-C9 178° | 5.4
3: C1-C2-C4-C5 -65°; C2-C4-C5-C6 -61°; C4-C5-C6-O7 67°; C5-C6-O7-C8 82°; C6-O7-C8-C9 177° | 8.3
4: C1-C2-C4-C5 -175°; C2-C4-C5-C6 180°; C4-C5-C6-O7 -136°; C5-C6-O7-C8 75°; C6-O7-C8-C9 -179° | 11.2
5: C1-C2-C4-C5 91°; C2-C4-C5-C6 -178°; C4-C5-C6-O7 -64°; C5-C6-O7-C8 107°; C6-O7-C8-C9 179° | 11.2